Relaxed molecules: calculated positions (Å); atoms in the order of the SMILES, hydrogens last

**CC(=O)CC(=O)OCC(C)C**

atom,x (Å),y (Å),z (Å)
C1,-3.049,-2.772,-0.588
C2,-2.219,-1.992,-1.567
O3,-2.678,-1.502,-2.573
C4,-0.737,-1.854,-1.261
C5,-0.472,-0.897,-0.122
O6,-1.312,-0.429,0.605
O7,0.839,-0.648,-0.024
C8,1.228,0.261,1.026
C9,1.085,1.712,0.609
C10,1.915,2.016,-0.631
C11,1.498,2.596,1.778
H12,-2.962,-2.319,0.400
H13,-2.673,-3.793,-0.522
H14,-4.085,-2.781,-0.909
H15,-0.310,-2.819,-0.983
H16,-0.220,-1.497,-2.149
H17,2.272,0.020,1.219
H18,0.633,0.050,1.912
H19,0.030,1.890,0.389
H20,2.975,1.852,-0.429
H21,1.788,3.054,-0.933
H22,1.629,1.381,-1.469
H23,2.546,2.427,2.037
H24,1.386,3.648,1.522
H25,0.893,2.397,2.663

Bonds of each atom but hydrogen, with their lengths:
C1: C2 1.502, H12 1.090, H13 1.090, H14 1.085
C2: C1 1.502, O3 1.209, C4 1.520
O3: C2 1.209
C4: C2 1.520, C5 1.511, H15 1.091, H16 1.088
C5: C4 1.511, O6 1.205, O7 1.338
O6: C5 1.205
O7: C5 1.338, C8 1.442
C8: O7 1.442, C9 1.516, H17 1.089, H18 1.088
C9: C8 1.516, C10 1.523, C11 1.523, H19 1.092
C10: C9 1.523, H20 1.091, H21 1.088, H22 1.090
C11: C9 1.523, H23 1.093, H24 1.088, H25 1.090

Angles: C1–C2–O3 123°, C1–C2–C4 117°, O3–C2–C4 120°, C2–C4–C5 112°, C4–C5–O6 125°, C4–C5–O7 110°, O6–C5–O7 124°, C5–O7–C8 116°, O7–C8–C9 112°, C8–C9–C10 111°, C8–C9–C11 109°, C10–C9–C11 111°

**Cc1cc(OC(F)(F)F)n[nH]1**

atom,x (Å),y (Å),z (Å)
C1,-1.978,-1.336,-1.214
C2,-0.764,-0.538,-0.892
C3,-0.240,-0.133,0.318
C4,0.916,0.582,-0.046
O5,1.849,1.221,0.735
C6,1.675,1.193,2.068
F7,2.674,1.856,2.613
F8,1.673,-0.047,2.558
F9,0.531,1.765,2.447
N10,1.117,0.633,-1.343
N11,0.071,-0.062,-1.840
H12,-1.721,-2.254,-1.742
H13,-2.490,-1.609,-0.295
H14,-2.673,-0.770,-1.833
H15,-0.638,-0.329,1.295
H16,-0.002,-0.170,-2.834

Bonds of each atom but hydrogen, with their lengths:
C1: C2 1.488, H12 1.090, H13 1.087, H14 1.089
C2: C1 1.488, C3 1.379, N11 1.350
C3: C2 1.379, C4 1.407, H15 1.073
C4: C3 1.407, O5 1.374, N10 1.313
O5: C4 1.374, C6 1.345
C6: O5 1.345, F7 1.317, F8 1.333, F9 1.334
F7: C6 1.317
F8: C6 1.333
F9: C6 1.334
N10: C4 1.313, N11 1.351
N11: C2 1.350, N10 1.351, H16 1.003

Angles: C1–C2–C3 131°, C1–C2–N11 123°, C3–C2–N11 106°, C2–C3–C4 104°, C3–C4–O5 130°, C3–C4–N10 114°, O5–C4–N10 116°, C4–O5–C6 118°, O5–C6–F7 108°, O5–C6–F8 113°, O5–C6–F9 113°, F7–C6–F8 108°, F7–C6–F9 108°, F8–C6–F9 107°, C4–N10–N11 103°, C2–N11–N10 114°